Relaxed molecules, calculated positions (Å). Atoms in no particular order

Positions:
H1 1.624 1.229 -0.969
C2 0.300 0.354 0.965
C3 2.738 -0.522 -1.520
O4 1.181 -0.358 0.254
H5 0.506 -0.914 -2.699
H6 2.597 -1.600 -1.559
C7 0.056 -0.253 2.321
H8 0.785 0.201 2.995
C9 -0.076 1.115 -2.787
H10 -1.584 1.066 2.724
F11 0.987 1.497 -3.557
C12 -2.395 -0.819 2.078
H13 -3.396 -0.576 2.447
H14 -2.227 -1.882 2.248
C15 0.280 -0.111 -1.997
H16 -2.316 0.297 0.490
C17 -1.358 0.003 2.823
H18 0.281 -1.318 2.274
H19 3.558 -0.297 -0.841
O20 -0.207 1.378 0.563
C21 1.467 0.155 -1.067
H22 -0.594 -0.405 -1.418
F23 -1.100 0.847 -3.637
O24 -2.326 -0.648 0.670
H25 2.995 -0.167 -2.517
H26 -0.357 1.962 -2.165
H27 -1.420 -0.242 3.883

SMILES: C[C@@H](CC(F)F)OC(=O)CCCO

Positions:
H1 -0.670 -3.600 -2.411
C2 -1.136 2.044 -0.848
C3 -1.179 0.882 -1.530
C4 1.690 -2.090 1.222
C5 -0.911 -1.508 -2.018
C6 -0.491 2.296 0.392
C7 0.283 -0.628 -0.130
H8 0.865 -3.961 -0.491
N9 2.411 -2.240 2.116
H10 -0.016 2.739 3.541
H11 -1.743 0.895 -2.455
H12 0.563 0.190 0.516
C13 -0.400 -2.775 -1.769
C14 0.459 -2.983 -0.699
H15 -1.658 2.889 -1.279
H16 1.527 2.194 2.885
H17 1.053 3.889 2.737
H18 -1.578 -1.357 -2.855
C19 -0.588 -0.416 -1.203
C20 0.686 2.864 2.719
C21 0.796 -1.899 0.115
C22 0.038 2.571 1.445

SMILES: CC#C/C=C\c1cccc(C#N)c1